Calculated conformers (isolated molecules, atoms numbered as in the SMILES, hydrogens last, from a machine-learned potential, ±0.4 kJ/mol)

**CC(C)(C)[C@H]1NCC[C@H]1Nc1cnccc1C(=O)Nc1c[nH]nn1**

{"conformer": "1", "shape": "C1-C2-C5-N6 -173°; C8-C9-N10-C11 -72°; C9-N10-C11-C12 -11°; C15-C16-C17-O18 153°; C16-C17-N19-C20 -179°; hydrogen bond N10-H···O18 1.96 Å", "relative_energy_kj_per_mol": 0.00}
{"conformer": "2", "shape": "C1-C2-C5-N6 -52°; C8-C9-N10-C11 -129°; C9-N10-C11-C12 19°; C15-C16-C17-O18 156°; C16-C17-N19-C20 -179°; hydrogen bond N10-H···O18 1.93 Å", "relative_energy_kj_per_mol": 4.40}
{"conformer": "3", "shape": "C1-C2-C5-N6 -64°; C8-C9-N10-C11 -149°; C9-N10-C11-C12 -11°; C15-C16-C17-O18 160°; C16-C17-N19-C20 -180°; hydrogen bond N10-H···O18 1.89 Å", "relative_energy_kj_per_mol": 5.78}
{"conformer": "4", "shape": "C1-C2-C5-N6 170°; C8-C9-N10-C11 -77°; C9-N10-C11-C12 -6°; C15-C16-C17-O18 154°; C16-C17-N19-C20 -180°; hydrogen bond N10-H···O18 1.92 Å", "relative_energy_kj_per_mol": 11.56}
{"conformer": "5", "shape": "C1-C2-C5-N6 172°; C8-C9-N10-C11 -67°; C9-N10-C11-C12 107°; C15-C16-C17-O18 -20°; C16-C17-N19-C20 178°", "relative_energy_kj_per_mol": 12.45}

**C=C[C@H]1N[C@H]1OC**

{"conformer": "1", "shape": "C1-C2-C3-N4 144°; N4-C5-O6-C7 -75°", "relative_energy_kj_per_mol": 0.00}
{"conformer": "2", "shape": "C1-C2-C3-N4 136°; N4-C5-O6-C7 160°", "relative_energy_kj_per_mol": 2.20}
{"conformer": "3", "shape": "C1-C2-C3-N4 148°; N4-C5-O6-C7 156°", "relative_energy_kj_per_mol": 4.21}
{"conformer": "4", "shape": "C1-C2-C3-N4 -108°; N4-C5-O6-C7 -82°", "relative_energy_kj_per_mol": 15.99}

**O=Cc1ccccc1F**

{"conformer": "1", "shape": "O1-C2-C3-C4 0°", "relative_energy_kj_per_mol": 0.00}
{"conformer": "2", "shape": "O1-C2-C3-C4 -179°", "relative_energy_kj_per_mol": 10.01}

**C=CO[C@H](/C=C\c1ccc(C#N)cc1)[N+](=O)[O-]**

{"conformer": "1", "shape": "C1-C2-O3-C4 -4°; C2-O3-C4-C5 -171°; O3-C4-C5-C6 131°; C5-C6-C7-C8 -139°; O3-C4-N15-O16 -149°", "relative_energy_kj_per_mol": 0.00}
{"conformer": "2", "shape": "C1-C2-O3-C4 -3°; C2-O3-C4-C5 -172°; O3-C4-C5-C6 107°; C5-C6-C7-C8 140°; O3-C4-N15-O16 38°", "relative_energy_kj_per_mol": 3.71}
{"conformer": "3", "shape": "C1-C2-O3-C4 -159°; C2-O3-C4-C5 -169°; O3-C4-C5-C6 130°; C5-C6-C7-C8 -137°; O3-C4-N15-O16 -156°", "relative_energy_kj_per_mol": 8.05}
{"conformer": "4", "shape": "C1-C2-O3-C4 4°; C2-O3-C4-C5 -85°; O3-C4-C5-C6 131°; C5-C6-C7-C8 -138°; O3-C4-N15-O16 -146°", "relative_energy_kj_per_mol": 10.33}
{"conformer": "5", "shape": "C1-C2-O3-C4 -5°; C2-O3-C4-C5 -169°; O3-C4-C5-C6 -18°; C5-C6-C7-C8 139°; O3-C4-N15-O16 -153°", "relative_energy_kj_per_mol": 10.64}